# Electron affinities of radicals (computed, isolated molecules, 298.15 K, ±0.5 kcal/mol)

radical	anion	electron affinity (kcal/mol)
CC(C)CC([O])CBr	CC(C)CC([O-])CBr	60.1